Reaction energies (calculated, gas phase, 298.15 K, ±0.8 kcal/mol)

reaction: type | reaction enthalpy (kcal/mol) | Gibbs energy of reaction (kcal/mol)
OC[SiH2]OCOc1ccccc1 + nitric acid, O[N+](=O)[O-] → O=[N+]([O-])c1cccc(OCO[SiH2]CO)c1 + water, O: nitration of the aromatic ring with nitric acid | -30.7 | -28.9
OC[SiH2]OCOc1ccccc1 + chlorine, ClCl → OC(Cl)[SiH2]OCOc1ccccc1 + hydrogen chloride, Cl: chlorination of a saturated carbon | -32.4 | -32.0
OC[SiH2]OCOc1ccccc1 + chlorine, ClCl → OC[SiH2]OCOc1cccc(Cl)c1 + hydrogen chloride, Cl: chlorination of the aromatic ring | -28.8 | -28.2
OC[SiH2]OCOc1ccccc1 → O=C[SiH2]OCOc1ccccc1 + hydrogen, [H][H]: loss of hydrogen from the alcohol | 24.5 | 15.0
OC[SiH2]OCOc1ccccc1 + chlorine, ClCl → OC[SiH2]OCOc1ccc(Cl)cc1 + hydrogen chloride, Cl: chlorination of the aromatic ring | -28.7 | -28.2
OC[SiH2]OCOc1ccccc1 + chlorine, ClCl → OC[SiH2]OC(Cl)Oc1ccccc1 + hydrogen chloride, Cl: chlorination of a saturated carbon | -29.5 | -28.9
OC[SiH2]OCOc1ccccc1 + nitric acid, O[N+](=O)[O-] → O=[N+]([O-])c1ccc(OCO[SiH2]CO)cc1 + water, O: nitration of the aromatic ring with nitric acid | -30.1 | -28.7
O=C(OC[N+](=O)[O-])c1cccc([N+](=O)[O-])c1 + chlorine, ClCl → O=C(OC[N+](=O)[O-])c1cc(Cl)cc([N+](=O)[O-])c1 + hydrogen chloride, Cl: chlorination of the aromatic ring | -27.0 | -26.4
O=C(OC[N+](=O)[O-])c1cccc([N+](=O)[O-])c1 + 3 hydrogen, [H][H] → NCOC(=O)c1cccc([N+](=O)[O-])c1 + 2 water, O: reduction of the nitro group with hydrogen | -113.2 | -110.1
O=C(OC[N+](=O)[O-])c1cccc([N+](=O)[O-])c1 + nitric acid, O[N+](=O)[O-] → O=C(OC[N+](=O)[O-])c1cc([N+](=O)[O-])cc([N+](=O)[O-])c1 + water, O: nitration of the aromatic ring with nitric acid | -25.5 | -23.9
O=C(OC[N+](=O)[O-])c1cccc([N+](=O)[O-])c1 + nitric acid, O[N+](=O)[O-] → O=C(OC[N+](=O)[O-])c1ccc([N+](=O)[O-])c([N+](=O)[O-])c1 + water, O: nitration of the aromatic ring with nitric acid | -17.4 | -15.8
O=C(OC[N+](=O)[O-])c1cccc([N+](=O)[O-])c1 + methane, C → Cc1cccc([N+](=O)[O-])c1 + O=COC[N+](=O)[O-]: exchange of groups with methane | 8.8 | 5.3
O=C(OC[N+](=O)[O-])c1cccc([N+](=O)[O-])c1 + chlorine, ClCl → O=C(OC[N+](=O)[O-])c1cccc([N+](=O)[O-])c1Cl + hydrogen chloride, Cl: chlorination of the aromatic ring | -16.6 | -16.1
O=C(OC[N+](=O)[O-])c1cccc([N+](=O)[O-])c1 + water, O → O=C(O)c1cccc([N+](=O)[O-])c1 + O=[N+]([O-])CO: hydrolysis of the C(=O)-O bond | -0.6 | -2.7
O=C(OC[N+](=O)[O-])c1cccc([N+](=O)[O-])c1 + 3 hydrogen, [H][H] → Nc1cccc(C(=O)OC[N+](=O)[O-])c1 + 2 water, O: reduction of the nitro group with hydrogen | -111.7 | -108.6